Bond strengths (computed, isolated molecules, 298.15 K, ±1.9 kJ/mol)

**Cc1coc(C2CC2)n1**

bond: radicals formed | bond dissociation enthalpy (kJ/mol)
C-C: Cc1co[c]n1 + [CH]1CC1 | 512
C-H: Cc1[c]oc(C2CC2)n1 + hydrogen atom ([H]) | 508
C-C: methyl radical ([CH3]) + [c]1coc(C2CC2)n1 | 466
C-H: Cc1coc(C2[CH]C2)n1 + hydrogen atom ([H]) | 456
C-H: Cc1coc([C]2CC2)n1 + hydrogen atom ([H]) | 420
C-H: [CH2]c1coc(C2CC2)n1 + hydrogen atom ([H]) | 380

**O=CC1CCNC1**

C-H: O=CC1[CH]CNC1 + hydrogen atom ([H]) | 408
N-H: O=CC1CC[N]C1 + hydrogen atom ([H]) | 385
C-H: O=CC1C[CH]NC1 + hydrogen atom ([H]) | 382
C-H: O=CC1[CH]NCC1 + hydrogen atom ([H]) | 373
C-H: O=[C]C1CCNC1 + hydrogen atom ([H]) | 372
C-H: O=C[C]1CCNC1 + hydrogen atom ([H]) | 363
C-C: formyl radical ([CH]=O) + [CH]1CCNC1 | 339

**C#COC1OCCC1F**

C-H: [C]#COC1OCCC1F + hydrogen atom ([H]) | 527
C-O: [C]#C + [O]C1OCCC1F | 477
C-F: C#COC1[CH]CCO1 + fluorine atom ([F]) | 468
C-H: C#COC1OCC[C]1F + hydrogen atom ([H]) | 425
C-H: C#CO[C]1OCCC1F + hydrogen atom ([H]) | 418
C-H: C#COC1OC[CH]C1F + hydrogen atom ([H]) | 418
C-H: C#COC1O[CH]CC1F + hydrogen atom ([H]) | 405
C-O: C#C[O] + FC1[CH]OCC1 | 216

**Fc1ccc[nH]1**

C-F: fluorine atom ([F]) + [c]1ccc[nH]1 | 540
C-H: Fc1[c]cc[nH]1 + hydrogen atom ([H]) | 507
C-H: Fc1cc[c][nH]1 + hydrogen atom ([H]) | 504
C-H: Fc1c[c]c[nH]1 + hydrogen atom ([H]) | 500
N-H: FC1=CC=C[N]1 + hydrogen atom ([H]) | 360